Heats of reaction (computed, isolated molecules, 298.15 K, ±4 kJ/mol):

| reaction | type | heat of reaction (kJ/mol) | ΔG (kJ/mol) |
| --- | --- | --- | --- |
| CN(C)c1cccc2cc(C=O)[nH]c12 + O[N+](=O)[O-] = CN(C)c1c([N+](=O)[O-])ccc2cc(C=O)[nH]c12 + O | nitration of the aromatic ring with nitric acid | -108.3 | -103.0 |
| CN(C)c1cccc2cc(C=O)[nH]c12 + O = CN(C)c1cccc2cc(C(O)O)[nH]c12 | hydration of the carbonyl group | -5.8 | 41.1 |
| CN(C)c1cccc2cc(CN)[nH]c12 + O[N+](=O)[O-] = CN(C)c1c([N+](=O)[O-])ccc2cc(CN)[nH]c12 + O | nitration of the aromatic ring with nitric acid | -115.1 | -109.9 |
| CN(C)c1cccc2cc(CN)[nH]c12 + ClCl = CN(CCl)c1cccc2cc(CN)[nH]c12 + Cl | chlorination of a saturated carbon | -136.5 | -135.5 |
| CN(C)c1cccc2cc(F)[nH]c12 + ClCl = CN(C)c1c(Cl)ccc2cc(F)[nH]c12 + Cl | chlorination of the aromatic ring | -114.4 | -113.8 |
| CN(C)c1cccc2cc(F)[nH]c12 + ClCl = CN(C)c1cc(Cl)cc2cc(F)[nH]c12 + Cl | chlorination of the aromatic ring | -123.8 | -122.0 |
| CN(C)c1cccc2cc(N)[nH]c12 + ClCl = CN(C)c1ccc(Cl)c2cc(N)[nH]c12 + Cl | chlorination of the aromatic ring | -127.9 | -126.0 |
| CN(C)c1cccc2cc(N)[nH]c12 + ClCl = CN(CCl)c1cccc2cc(N)[nH]c12 + Cl | chlorination of a saturated carbon | -139.0 | -138.2 |
| CN(C)c1cccc2cc(O)[nH]c12 + O[N+](=O)[O-] = CN(C)c1cccc2c([N+](=O)[O-])c(O)[nH]c12 + O | nitration of the aromatic ring with nitric acid | -166.5 | -157.2 |
| CN(C)c1cccc2cc(O)[nH]c12 + ClCl = CN(C)c1c(Cl)ccc2cc(O)[nH]c12 + Cl | chlorination of the aromatic ring | -115.4 | -114.8 |
| CN(C)c1cccc2cc([N+](=O)[O-])[nH]c12 + O[N+](=O)[O-] = CN(C)c1cc([N+](=O)[O-])cc2cc([N+](=O)[O-])[nH]c12 + O | nitration of the aromatic ring with nitric acid | -129.9 | -124.0 |
| CN(C)c1cccc2cc([N+](=O)[O-])[nH]c12 + ClCl = CN(C)c1cccc2c(Cl)c([N+](=O)[O-])[nH]c12 + Cl | chlorination of the aromatic ring | -102.0 | -100.2 |
| COC(=O)c1cc2cccc(C(=O)O)c2[nH]1 = COC(=O)c1cc2ccccc2[nH]1 + O=C=O | loss of carbon dioxide | -2.2 | -48.5 |
| COC(=O)c1cc2cccc(C(=O)O)c2[nH]1 + O[N+](=O)[O-] = COC(=O)c1cc2ccc([N+](=O)[O-])c(C(=O)O)c2[nH]1 + O | nitration of the aromatic ring with nitric acid | -91.2 | -84.9 |
| COC(=O)c1cc2cccc(C(=O)OC)c2[nH]1 + ClCl = COC(=O)c1[nH]c2c(C(=O)OC)cccc2c1Cl + Cl | chlorination of the aromatic ring | -107.8 | -105.5 |
| COC(=O)c1cc2cccc(C(=O)OC)c2[nH]1 + ClCl = COC(=O)c1cc2cccc(C(=O)OCCl)c2[nH]1 + Cl | chlorination of a saturated carbon | -117.3 | -113.2 |
| COC(=O)c1cc2cccc(C(C)=O)c2[nH]1 + O[N+](=O)[O-] = COC(=O)c1cc2ccc([N+](=O)[O-])c(C(C)=O)c2[nH]1 + O | nitration of the aromatic ring with nitric acid | -95.6 | -88.3 |
| COC(=O)c1cc2cccc(C(C)=O)c2[nH]1 + CO = COC(=O)c1cc2cccc(C(C)(O)OC)c2[nH]1 | addition of methanol to the carbonyl group | -20.0 | 35.5 |
| COC(=O)c1cc2cccc(C(C)C)c2[nH]1 + ClCl = COC(=O)c1[nH]c2c(C(C)C)cccc2c1Cl + Cl | chlorination of the aromatic ring | -107.2 | -105.7 |
| COC(=O)c1cc2cccc(C(C)C)c2[nH]1 + ClCl = CC(C)c1cccc2cc(C(=O)OCCl)[nH]c12 + Cl | chlorination of a saturated carbon | -115.6 | -111.7 |
| COC(=O)c1cc2cccc(C(N)=O)c2[nH]1 + ClCl = COC(=O)c1cc2ccc(Cl)c(C(N)=O)c2[nH]1 + Cl | chlorination of the aromatic ring | -112.6 | -109.6 |
| COC(=O)c1cc2cccc(C(N)=O)c2[nH]1 + O[N+](=O)[O-] = COC(=O)c1cc2c([N+](=O)[O-])ccc(C(N)=O)c2[nH]1 + O | nitration of the aromatic ring with nitric acid | -122.9 | -116.8 |
| COC(=O)c1cc2cccc(C=O)c2[nH]1 + CO = COC(=O)c1cc2cccc(C(O)OC)c2[nH]1 | addition of methanol to the carbonyl group | -24.7 | 27.9 |
| COC(=O)c1cc2cccc(C=O)c2[nH]1 + ClCl = O=Cc1cccc2cc(C(=O)OCCl)[nH]c12 + Cl | chlorination of a saturated carbon | -116.7 | -112.3 |